## Geometry, computed (gas phase, Å, at the energy minimum)

24
C9H11ClO2Si
C 1.651 -2.350 0.358
H 0.725 2.724 1.514
O -2.588 -0.205 0.624
C 0.352 -2.058 -0.037
O -1.494 1.438 -0.458
H -2.850 2.121 0.966
H -1.035 3.103 3.116
H 3.311 -0.115 -1.578
C 0.099 -1.071 -0.989
C 2.704 -1.642 -0.204
C 2.478 -0.655 -1.153
Cl 4.326 -1.993 0.290
H 1.848 -3.115 1.095
H -1.844 3.333 0.157
C -1.322 -0.723 -1.362
H 0.989 0.401 -2.270
Si -0.577 2.239 2.010
H -0.475 -2.596 0.406
H -1.938 -1.617 -1.416
C -1.845 2.346 0.613
H -1.344 -0.205 -2.318
H -0.444 0.846 2.465
C -1.900 0.169 -0.291
C 1.172 -0.374 -1.538
SMILES: O=C(Cc1ccc(Cl)cc1)OC[SiH3]

24
C11H10FNO
C -1.247 3.048 0.751
H 1.840 1.719 0.575
C 0.815 -0.638 1.415
C -0.282 -2.837 -2.976
H 0.156 -1.357 1.902
C 0.080 0.665 1.205
H 1.077 -1.280 -2.681
H 1.607 -2.834 -2.085
H 1.700 -0.492 2.033
C 0.210 -1.830 -0.783
N -1.109 -3.359 -3.592
H -3.032 2.049 1.364
C 0.743 -2.179 -2.167
C 1.273 -1.184 0.078
O 2.420 -1.078 -0.297
H -0.645 -1.155 -0.848
H -1.842 -0.100 1.773
H -0.147 -2.725 -0.268
C -1.292 0.763 1.421
F -1.890 4.205 0.532
C 0.117 2.988 0.523
C 0.775 1.787 0.752
H 0.641 3.866 0.176
C -1.969 1.958 1.197
SMILES: N#CCCC(=O)Cc1ccc(F)cc1

32
C12H18SSi
C 1.347 -0.287 -1.335
H -2.363 -1.517 0.272
C 2.532 -0.982 -1.575
S -1.240 -3.388 -0.765
H -2.424 2.626 0.211
H 1.129 3.210 2.399
H -2.706 1.561 1.588
C 1.353 1.185 -1.350
H 1.293 0.044 2.001
C -2.126 1.683 0.671
C 0.068 3.157 2.150
H 1.394 -4.161 -1.255
C 2.546 -2.372 -1.537
H -0.158 0.200 2.991
C 0.695 2.005 -0.512
C 0.207 0.138 1.964
H -3.453 -2.741 -0.397
H 0.835 3.065 -0.722
H -2.409 0.881 -0.013
Si -0.292 1.689 1.048
H 3.468 -2.908 -1.708
C 1.381 -3.080 -1.281
H 3.442 -0.433 -1.775
H -0.751 -0.454 -0.976
C 0.180 -2.396 -1.070
C 0.169 -1.004 -1.107
H 1.982 1.623 -2.121
H -0.186 -0.776 1.522
H -0.207 4.094 1.662
C -2.545 -2.170 -0.578
H -0.492 3.091 3.083
H -2.671 -1.582 -1.485
SMILES: CSc1cccc(/C=C\[Si](C)(C)C)c1